Heats of reaction (calculated, gas phase, 298.15 K, from a machine-learned potential, ±0.02 eV)

| reaction | heat of reaction (eV) | Gibbs energy of reaction (eV) |
| --- | --- | --- |
| C#CCC(C)(C)C=C + hydrogen chloride, Cl ⇌ C#CCC(C)(C)CCCl | -0.634 | -0.180 |
| C#CCC(C)(C)C=C + water, O ⇌ C#CCC(C)(C)C(C)O | -0.537 | -0.039 |
| C#CCC(C)(C)C=C + hydrogen chloride, Cl ⇌ C#CCC(C)(C)C(C)Cl | -0.752 | -0.276 |
| C#CCC(C)(C)C=C + methane, C ⇌ ethylacetylene, C#CCC + C=CC(C)C | 0.224 | 0.100 |